Conformers of COC(=O)c1cocc1C1CC1 (calculated, isolated molecules, atoms numbered as in the SMILES, hydrogens last, machine-learned potential, ±0.4 kJ/mol)

conformer: shape | energy above the lowest (kJ/mol)
1: C1-O2-C3-O4 1°; O2-C3-C5-C6 3°; C8-C9-C10-C11 -12° | 0.0
2: C1-O2-C3-O4 0°; O2-C3-C5-C6 -176°; C8-C9-C10-C11 -90° | 2.4
3: C1-O2-C3-O4 0°; O2-C3-C5-C6 0°; C8-C9-C10-C11 -143° | 4.3
4: C1-O2-C3-O4 0°; O2-C3-C5-C6 -180°; C8-C9-C10-C11 -143° | 11.2